Geometry and vibrations of N#C[C@@H]1COC[C@H]2CCOCN[C@@H]21, C9H14N2O2 (calculated, isolated molecules, Å, at the energy minimum)

Harmonic vibrations (cm^-1): 74, 90, 121, 149, 183, 231, 286, 310, 343, 365, 380, 405, 408, 457, 523, 578, 596, 660, 740, 770, 803, 836, 893, 909, 948, 962, 980, 1023, 1030, 1044, 1086, 1116, 1136, 1142, 1155, 1177, 1202, 1225, 1252, 1256, 1272, 1284, 1305, 1308, 1325, 1349, 1364, 1376, 1390, 1401, 1404, 1411, 1422, 1425, 1491, 1499, 1507, 1510, 1520, 1544, 2291, 2962, 2991, 2999, 3003, 3022, 3036, 3045, 3059, 3070, 3096, 3108, 3121, 3124, 3504
Zero-point energy: 146.4 kcal/mol
Entropy at 298.15 K (vibrations below 60 cm^-1 counted as 60): 432.7 J/(mol K)
Rotational constants (GHz): 1.253, 0.683, 0.534

27
C9H14N2O2
N -1.023 3.426 -0.145
C -0.456 2.635 0.479
C 0.228 1.601 1.264
C 1.744 1.787 1.185
O 2.215 1.577 -0.122
C 1.953 0.256 -0.555
C 0.465 -0.075 -0.609
C 0.308 -1.543 -0.999
C -1.036 -1.905 -1.620
O -2.160 -1.265 -1.040
C -2.167 -1.165 0.373
N -1.603 0.056 0.877
C -0.163 0.201 0.766
H -0.102 1.705 2.300
H 2.213 1.079 1.880
H 2.027 2.798 1.466
H 2.397 0.167 -1.544
H 2.460 -0.456 0.114
H -0.012 0.571 -1.353
H 1.077 -1.816 -1.727
H 0.500 -2.160 -0.117
H -1.053 -1.600 -2.665
H -1.167 -2.992 -1.587
H -1.651 -2.015 0.829
H -3.215 -1.194 0.659
H -2.069 0.833 0.421
H 0.291 -0.506 1.472